# Vibrations of CCO[C@]12CCCC[C@@H]1[C@H]1O[C@@H](OC)[C@]1(OC(F)(F)F)C2, C14H21F3O4 (calculated, gas phase, harmonic)

Vibrational wavenumbers, cm⁻¹: 39, 46, 56, 70, 83, 94, 135, 140, 157, 160, 187, 206, 218, 220, 252, 283, 292, 305, 309, 340, 367, 392, 407, 443, 463, 479, 500, 511, 568, 584, 597, 618, 624, 653, 723, 732, 754, 810, 820, 825, 844, 863, 876, 889, 926, 938, 952, 970, 987, 995, 1031, 1054, 1062, 1073, 1081, 1096, 1112, 1142, 1146, 1163, 1169, 1182, 1185, 1188, 1194, 1203, 1221, 1229, 1255, 1268, 1269, 1274, 1287, 1297, 1311, 1315, 1322, 1327, 1348, 1359, 1373, 1378, 1390, 1403, 1414, 1420, 1432, 1470, 1483, 1487, 1491, 1492, 1494, 1498, 1500, 1506, 1509, 1519, 1538, 2995, 3004, 3021, 3023, 3026, 3036, 3040, 3043, 3047, 3055, 3078, 3079, 3088, 3089, 3092, 3104, 3112, 3128, 3132, 3149, 3164
Zero-point energy: 219.0 kcal/mol
Entropy at 298.15 K (vibrations below 60 cm^-1 counted as 60): 599.2 J/(mol K)
Rotational constants (GHz): 0.467, 0.225, 0.203